Computed effects of one substituent (gas phase, 298.15 K, from a machine-learned potential, ±2 kJ/mol)

Bond dissociation enthalpy

| substituent | molecule | product | bond dissociation enthalpy (kJ/mol) |
| --- | --- | --- | --- |
| cyano | N#CCC(=O)CC(O)Cl | N#CCC(=O)[CH]C(O)Cl + [H] | 390 |
| methoxymethyl | COCCC(=O)CC(O)Cl | COCCC(=O)[CH]C(O)Cl + [H] | 390 |
| 4-methoxyphenyl | COc1ccc(CC(=O)CC(O)Cl)cc1 | COc1ccc(CC(=O)[CH]C(O)Cl)cc1 + [H] | 392 |
| H | CC(=O)CC(O)Cl | CC(=O)[CH]C(O)Cl + [H] | 392 |
| 2-hydroxyethyl | O=C(CCCO)CC(O)Cl | O=C([CH]C(O)Cl)CCCO + [H] | 394 |
| 4-nitrophenyl | O=C(Cc1ccc([N+](=O)[O-])cc1)CC(O)Cl | O=C([CH]C(O)Cl)Cc1ccc([N+](=O)[O-])cc1 + [H] | 402 |

Deprotonation enthalpy

| substituent | molecule | product | deprotonation enthalpy (kJ/mol) |
| --- | --- | --- | --- |
| nitro | O=CC1CCN([N+](=O)[O-])C1 | O=C[C-]1CCN([N+](=O)[O-])C1 | 1458 |
| bromo | O=CC1CCN(Br)C1 | O=C[C-]1CCN(Br)C1 | 1477 |
| trifluoromethyl | O=CC1CCN(C(F)(F)F)C1 | O=C[C-]1CCN(C(F)(F)F)C1 | 1478 |
| acetyl | CC(=O)N1CCC(C=O)C1 | CC(=O)N1CC[C-](C=O)C1 | 1480 |
| acetamido | CC(=O)NN1CCC(C=O)C1 | CC(=O)NN1CC[C-](C=O)C1 | 1480 |
| chloro | O=CC1CCN(Cl)C1 | O=C[C-]1CCN(Cl)C1 | 1482 |
| carboxy | O=CC1CCN(C(=O)O)C1 | O=C[C-]1CCN(C(=O)O)C1 | 1483 |
| methoxycarbonyl | COC(=O)N1CCC(C=O)C1 | COC(=O)N1CC[C-](C=O)C1 | 1488 |
| acetoxy | CC(=O)ON1CCC(C=O)C1 | CC(=O)ON1CC[C-](C=O)C1 | 1490 |
| ethynyl | C#CN1CCC(C=O)C1 | C#CN1CC[C-](C=O)C1 | 1490 |
| fluoro | O=CC1CCN(F)C1 | O=C[C-]1CCN(F)C1 | 1494 |
| mercapto | O=CC1CCN(S)C1 | O=C[C-]1CCN(S)C1 | 1495 |
| vinyl | C=CN1CCC(C=O)C1 | C=CN1CC[C-](C=O)C1 | 1498 |
| amino | NN1CCC(C=O)C1 | NN1CC[C-](C=O)C1 | 1509 |
| methoxy | CON1CCC(C=O)C1 | CON1CC[C-](C=O)C1 | 1511 |
| hydroxy | O=CC1CCN(O)C1 | O=C[C-]1CCN(O)C1 | 1511 |
| benzyl | O=CC1CCN(Cc2ccccc2)C1 | O=C[C-]1CCN(Cc2ccccc2)C1 | 1513 |
| dimethylamino | CN(C)N1CCC(C=O)C1 | CN(C)N1CC[C-](C=O)C1 | 1515 |
| tert-butyl | CC(C)(C)N1CCC(C=O)C1 | CC(C)(C)N1CC[C-](C=O)C1 | 1518 |
| H | O=CC1CCNC1 | O=C[C-]1CCNC1 | 1520 |

Proton affinity

| substituent | molecule | product | proton affinity (kJ/mol) |
| --- | --- | --- | --- |
| fluoro | COc1coc(F)n1 | COc1coc(F)[nH+]1 | 853 |
| formyl | COc1coc(C=O)n1 | COc1coc(C=O)[nH+]1 | 868 |
| methylsulfonyl | COc1coc(S(C)(=O)=O)n1 | COc1coc(S(C)(=O)=O)[nH+]1 | 870 |
| carboxy | COc1coc(C(=O)O)n1 | COc1coc(C(=O)O)[nH+]1 | 877 |
| bromo | COc1coc(Br)n1 | COc1coc(Br)[nH+]1 | 880 |
| carbamoyl | COc1coc(C(N)=O)n1 | COc1coc(C(N)=O)[nH+]1 | 891 |
| ethynyl | C#Cc1nc(OC)co1 | C#Cc1[nH+]c(OC)co1 | 894 |
| methoxycarbonyl | COC(=O)c1nc(OC)co1 | COC(=O)c1[nH+]c(OC)co1 | 895 |
| vinyl | C=Cc1nc(OC)co1 | C=Cc1[nH+]c(OC)co1 | 913 |
| methyl | COc1coc(C)n1 | COc1coc(C)[nH+]1 | 915 |
| methoxy | COc1coc(OC)n1 | COc1coc(OC)[nH+]1 | 916 |
| acetoxy | COc1coc(OC(C)=O)n1 | COc1coc(OC(C)=O)[nH+]1 | 920 |
| ethyl | CCc1nc(OC)co1 | CCc1[nH+]c(OC)co1 | 921 |
| cyclopropyl | COc1coc(C2CC2)n1 | COc1coc(C2CC2)[nH+]1 | 924 |
| phenyl | COc1coc(-c2ccccc2)n1 | COc1coc(-c2ccccc2)[nH+]1 | 926 |
| tert-butyl | COc1coc(C(C)(C)C)n1 | COc1coc(C(C)(C)C)[nH+]1 | 932 |
| aminomethyl | COc1coc(CN)n1 | COc1coc(CN)[nH+]1 | 935 |
| benzyl | COc1coc(Cc2ccccc2)n1 | COc1coc(Cc2ccccc2)[nH+]1 | 938 |
| acetamido | COc1coc(NC(C)=O)n1 | COc1coc(NC(C)=O)[nH+]1 | 942 |
| dimethylamino | COc1coc(N(C)C)n1 | COc1coc(N(C)C)[nH+]1 | 957 |